**Computed bonds broken and formed (gas phase, 298.15 K, bond dissociation enthalpies in kcal/mol, machine-learned potential, ±0.5 kcal/mol)**

COCNC(=O)CC(=O)O + ClCl -> COCNC(=O)C(Cl)C(=O)O + Cl; broken C-H in COCNC(=O)CC(=O)O 92.9, Cl-Cl in ClCl 57.8; formed C-Cl in COCNC(=O)C(Cl)C(=O)O 70.3, H-Cl in Cl 103.0; ΔH 150.7 - 173.3 = -22.6 kcal/mol

CCC(O)(C[N+](=O)[O-])OC + OO -> O=[N+]([O-])CO + CCC(O)(O)OC; broken C-C in CCC(O)(C[N+](=O)[O-])OC 88.9, O-O in OO 50.1; formed C-O in O=[N+]([O-])CO 96.5, C-O in CCC(O)(O)OC 103.6; ΔH 139.0 - 200.1 = -61.1 kcal/mol

CS(=O)(=O)C=CCBr + O -> CS(=O)(=O)O + C=CCBr; broken S-C in CS(=O)(=O)C=CCBr 80.9, O-H in O 118.6; formed S-O in CS(=O)(=O)O 90.4, C-H in C=CCBr 111.7; ΔH 199.5 - 202.1 = -2.6 kcal/mol

C=CC1COC(C=O)C1 + [H][H] -> C=C + O=CC1CCCO1; broken C-C in C=CC1COC(C=O)C1 99.3, H-H in [H][H] 104.1; formed C-H in C=C 110.5, C-H in O=CC1CCCO1 98.7; ΔH 203.4 - 209.2 = -5.8 kcal/mol

CC(=O)Nc1cocc1Cl + C -> Cc1cocc1Cl + CC(N)=O; broken C-N in CC(=O)Nc1cocc1Cl 118.4, C-H in C 104.7; formed C-C in Cc1cocc1Cl 113.0, N-H in CC(N)=O 111.6; ΔH 223.1 - 224.6 = -1.5 kcal/mol

OOCc1ccccc1 + Cl -> OOCc1ccccc1Cl + [H][H]; broken C-H in OOCc1ccccc1 113.0, Cl-H in Cl 103.0; formed C-Cl in OOCc1ccccc1Cl 96.7, H-H in [H][H] 104.1; ΔH 216.0 - 200.8 = 15.2 kcal/mol

CCCC(O)(O)C1CCC1 + O -> OO + CCCC(O)C1CCC1; broken O-C in CCCC(O)(O)C1CCC1 100.0, O-H in O 118.6; formed O-O in OO 50.1, C-H in CCCC(O)C1CCC1 93.5; ΔH 218.6 - 143.6 = 75.0 kcal/mol